**Computed enthalpies of isomers (isolated molecules, 298.15 K, ±1.4 kJ/mol)**

C7H8O

isomer: enthalpy above the lowest of these (kJ/mol)
- C#C/C=C/COC=C: 70.9
- CC(=O)[C@H]1[C@@H]2C=C[C@@H]21: 31.2
- CC#C[C@@H]1C=COC1: 0.0

C6H13NO2

- CN(/C=C\CCO)CO: 14.6
- CN(/C=C/CCO)CO: 0.0

C6H10O2

- CC#C[C@@](C)(O)OC: 192.1
- C=C[C@@H](C)OC(C)=O: 23.0
- O=C(O)CC1CCC1: 17.4
- C=CCCCC(=O)O: 0.0

C11H19F2NO2S2

- OCC[C@@]1(SCN[C@@H]2CCOC[C@H]2C(F)F)CS1: 9.3
- OCC[C@@]1(SCN[C@H]2CCOC[C@H]2C(F)F)CS1: 8.8
- OCC[C@@]1(SCN[C@@H]2CCOC[C@@H]2C(F)F)CS1: 1.9
- OCC[C@@]1(SCN[C@H]2CCOC[C@@H]2C(F)F)CS1: 0.0